Conformers (computed, gas phase, atoms numbered as in the SMILES, hydrogens last, ±0.1 kcal/mol)

N#CCC(=O)C(=O)CC1CCC1:

conformer,shape,energy above the lowest (kcal/mol)
1,C2-C3-C4-O5 0°; C3-C4-C6-O7 -1°; C4-C6-C8-C9 -176°; C6-C8-C9-C10 174°,0.00
2,C2-C3-C4-O5 -115°; C3-C4-C6-O7 23°; C4-C6-C8-C9 83°; C6-C8-C9-C10 -175°,0.12
3,C2-C3-C4-O5 0°; C3-C4-C6-O7 0°; C4-C6-C8-C9 77°; C6-C8-C9-C10 171°,0.19
4,C2-C3-C4-O5 0°; C3-C4-C6-O7 3°; C4-C6-C8-C9 91°; C6-C8-C9-C10 -175°,0.31
5,C2-C3-C4-O5 -115°; C3-C4-C6-O7 19°; C4-C6-C8-C9 177°; C6-C8-C9-C10 -68°,0.50

FC(F)(F)c1cc(Cc2ccccc2)ccn1:

conformer,shape,energy above the lowest (kcal/mol)
1,F1-C2-C5-C6 119°; C6-C7-C8-C9 -36°; C7-C8-C9-C10 -72°,0.00
2,F1-C2-C5-C6 0°; C6-C7-C8-C9 -136°; C7-C8-C9-C10 -117°,0.02
3,F1-C2-C5-C6 121°; C6-C7-C8-C9 61°; C7-C8-C9-C10 -114°,0.08
4,F1-C2-C5-C6 -1°; C6-C7-C8-C9 122°; C7-C8-C9-C10 -63°,0.08
5,F1-C2-C5-C6 2°; C6-C7-C8-C9 57°; C7-C8-C9-C10 74°,0.09

C=CCC(O)(O)C[C@@H]1CO1:

conformer,shape,energy above the lowest (kcal/mol)
1,C1-C2-C3-C4 107°; C2-C3-C4-O5 -62°; C3-C4-O5-H16 53°; C3-C4-O6-H17 165°; C3-C4-C7-C8 173°; hydrogen bond O6-H···O10 2.02 Å,0.00
2,C1-C2-C3-C4 -121°; C2-C3-C4-O5 178°; C3-C4-O5-H16 70°; C3-C4-O6-H17 161°; C3-C4-C7-C8 174°; hydrogen bond O6-H···O10 1.98 Å,0.61
3,C1-C2-C3-C4 107°; C2-C3-C4-O5 -59°; C3-C4-O5-H16 46°; C3-C4-O6-H17 -174°; C3-C4-C7-C8 63°,2.24
4,C1-C2-C3-C4 118°; C2-C3-C4-O5 -175°; C3-C4-O5-H16 -166°; C3-C4-O6-H17 -57°; C3-C4-C7-C8 174°; hydrogen bond O5-H···O10 1.88 Å,2.63
5,C1-C2-C3-C4 -29°; C2-C3-C4-O5 -54°; C3-C4-O5-H16 52°; C3-C4-O6-H17 163°; C3-C4-C7-C8 174°; hydrogen bond O6-H···O10 2.00 Å,2.67

Cc1ccc(CC(O)(O)c2cccs2)cc1:

conformer,shape,energy above the lowest (kcal/mol)
1,C4-C5-C6-C7 83°; C5-C6-C7-O8 -68°; C6-C7-O8-H24 177°; C6-C7-O9-H25 -47°; C6-C7-C10-C11 85°,0.00
2,C4-C5-C6-C7 -83°; C5-C6-C7-O8 -53°; C6-C7-O8-H24 47°; C6-C7-O9-H25 -178°; C6-C7-C10-C11 96°,0.29
3,C4-C5-C6-C7 97°; C5-C6-C7-O8 67°; C6-C7-O8-H24 -176°; C6-C7-O9-H25 -52°; C6-C7-C10-C11 87°,0.79
4,C4-C5-C6-C7 -95°; C5-C6-C7-O8 173°; C6-C7-O8-H24 -177°; C6-C7-O9-H25 -55°; C6-C7-C10-C11 79°,1.33
5,C4-C5-C6-C7 90°; C5-C6-C7-O8 179°; C6-C7-O8-H24 -176°; C6-C7-O9-H25 -55°; C6-C7-C10-C11 -99°,1.34

C#C[C@@H]1CC[C@@H](C(C)(C)C(F)F)O1:

conformer,shape,energy above the lowest (kcal/mol)
1,C5-C6-C7-C8 -66°; C6-C7-C10-F11 179°,0.00
2,C5-C6-C7-C8 -61°; C6-C7-C10-F11 62°,0.78
3,C5-C6-C7-C8 56°; C6-C7-C10-F11 -177°,1.36
4,C5-C6-C7-C8 -173°; C6-C7-C10-F11 177°,1.45
5,C5-C6-C7-C8 177°; C6-C7-C10-F11 67°,2.06